Conformers of COC(=O)c1cccc(Br)c1OC (computed, gas phase, atoms numbered as in the SMILES, hydrogens last, from a machine-learned potential, ±0.4 kJ/mol):

conformer,shape,ΔE (kJ/mol)
1,C1-O2-C3-O4 -1°; O2-C3-C5-C6 -35°; C9-C11-O12-C13 -87°,0.0
2,C1-O2-C3-O4 -2°; O2-C3-C5-C6 148°; C9-C11-O12-C13 -85°,2.0